## Reaction enthalpies from bond strengths (calculated, gas phase, 298.15 K, bond dissociation enthalpies in kcal/mol, machine-learned potential, ±0.5 kcal/mol)

C=CC(C=O)C(F)F + F -> O=CF + C=CCC(F)F; broken C-C in C=CC(C=O)C(F)F 67.2, F-H in F 136.3; formed C-F in O=CF 120.5, C-H in C=CCC(F)F 88.0; ΔH 203.5 - 208.5 = -5.0 kcal/mol

OCC=Cc1ccc(F)cc1 + S -> Fc1ccc(S)cc1 + C=CCO; broken C-C in OCC=Cc1ccc(F)cc1 117.4, S-H in S 90.9; formed C-S in Fc1ccc(S)cc1 87.6, C-H in C=CCO 111.2; ΔH 208.3 - 198.8 = 9.5 kcal/mol

CC(=O)Nc1cccnc1[N+](=O)[O-] + ClCl -> Cl + O=C(CCl)Nc1cccnc1[N+](=O)[O-]; broken H-C in CC(=O)Nc1cccnc1[N+](=O)[O-] 97.9, Cl-Cl in ClCl 57.8; formed H-Cl in Cl 103.0, C-Cl in O=C(CCl)Nc1cccnc1[N+](=O)[O-] 78.0; ΔH 155.7 - 181.0 = -25.3 kcal/mol